## Computed isomers (isolated molecules, 298.15 K, ±0.3 kcal/mol)

### C14H20Si

isomer: enthalpy above the lowest of these (kcal/mol)
C=C(/C=C/[Si](C)(C)C)c1ccc(C)cc1: 0.0
C=C(/C=C\[Si](C)(C)C)c1ccc(C)cc1: 3.2

### C11H21NO

CN(C)[C@H]1C[C@H]2CCOCC[C@H]2C1: 0.0
CN(C)C1C[C@@H]2CCOCC[C@H]2C1: 0.3
CN(C)[C@@H]1C[C@H]2CCOCC[C@H]2C1: 1.3

### C13H16N2O2

CC(C)(C)[C@@H]1C(=O)NC(=O)[C@H]1c1ccncc1: 0.0
CC(C)(C)[C@@H]1C(=O)NC(=O)[C@@H]1c1ccncc1: 4.6

### C15H18BrF3N4O

CNc1occc1CCC[C@@H]1C[C@@H](Br)c2c(n[nH]c2C(F)(F)F)N1: 0.0
CNc1occc1CCC[C@@H]1C[C@H](Br)c2c(n[nH]c2C(F)(F)F)N1: 2.7